Calculated positions (Å), a relaxed molecule. Atoms in no particular order

19
C7H7F3O2
C -0.643 1.040 -1.356
H 0.600 -1.077 -0.252
O 2.464 -0.192 -0.106
C 1.730 -1.742 3.048
H 1.280 1.753 -1.089
H -0.997 1.836 -1.992
C -2.700 0.061 -1.774
C 1.060 -0.129 0.044
H 1.058 1.134 1.788
C 0.581 0.965 -0.854
O -1.572 0.057 -1.036
C 1.223 -0.872 2.385
F -3.377 1.204 -1.648
F -3.462 -0.928 -1.358
C 0.672 0.154 1.504
F -2.452 -0.102 -3.073
H 2.156 -2.500 3.658
H 2.793 -0.838 0.526
H -0.415 0.178 1.587

Bonds of each atom but hydrogen, with their lengths:
C1: H6 1.079, C10 1.325, O11 1.390
O3: C8 1.413, H18 0.962
C4: C12 1.206, H17 1.062
C7: O11 1.348, F13 1.334, F14 1.316, F16 1.332
C8: H2 1.094, O3 1.413, C10 1.494, C15 1.537
C10: C1 1.325, H5 1.079, C8 1.494
O11: C1 1.390, C7 1.348
C12: C4 1.206, C15 1.460
F13: C7 1.334
F14: C7 1.316
C15: C8 1.537, H9 1.091, C12 1.460, H19 1.090
F16: C7 1.332

Double bond: C1=C10
Triple bond: C4#C12

C8 [C@H]: H2, O3, C10 anticlockwise seen from C15
C10=C1 Z: C8 and O11 on the same side

SMILES: C#CC[C@H](O)/C=C\OC(F)(F)F

Atoms in the order of the SMILES: C4, C12, C15, C8, O3, C10, C1, O11, C7, F13, F14, F16